Distorted molecules: calculated positions (Å) and forces (kJ/mol/Å, ±0.9); atoms in the order of the SMILES, hydrogens last

C[Si](C)(C)C[C@@H](O)C1CC1

Energy above the relaxed shape: 148.7 kJ/mol

28
positions, forces
C 3.062 -1.139 0.412 1.3 0.5 0.7
Si 1.659 0.083 0.626 -4.6 -0.3 -2.4
C 2.316 1.814 0.405 5.0 2.2 2.0
C 0.923 -0.112 2.334 1.0 -1.3 2.4
C 0.344 -0.320 -0.663 11.1 -155.4 -20.4
C -1.042 0.215 -0.347 166.7 -216.2 -30.7
O -0.642 1.511 -0.144 -690.3 434.9 46.0
C -2.047 -0.062 -1.427 8.1 43.9 -1.8
C -3.509 -0.033 -1.071 -12.2 3.8 -1.4
C -2.829 -1.339 -1.377 4.8 8.8 12.2
H 3.858 -0.951 1.134 0.4 0.1 -0.2
H 3.498 -1.067 -0.586 -0.7 -0.2 0.0
H 2.720 -2.165 0.553 -0.4 -0.1 -0.2
H 3.085 2.040 1.145 2.0 0.0 -0.1
H 1.510 2.540 0.504 4.9 -1.1 1.0
H 2.760 1.939 -0.584 0.2 -0.1 0.3
H 0.517 -1.115 2.483 0.3 -0.1 0.0
H 0.119 0.607 2.492 0.0 0.3 0.1
H 1.679 0.056 3.102 -0.5 -0.2 0.3
H 0.275 -1.407 -0.764 22.3 -14.2 -7.7
H 0.659 0.067 -1.637 -5.9 1.4 -0.5
H -1.405 -0.258 0.576 -10.9 7.3 9.5
H -1.794 1.990 -0.087 495.0 -113.3 -7.5
H -1.773 0.312 -2.405 -1.0 -0.8 -1.8
H -3.768 0.159 -0.039 0.1 -0.9 1.2
H -4.208 0.359 -1.795 0.9 -0.5 1.3
H -2.636 -2.005 -0.548 0.0 0.3 0.9
H -3.067 -1.830 -2.307 2.5 1.2 -3.2

O/C=C/Br

Energy above the relaxed shape: 14.6 kJ/mol

7
positions, forces
O -0.795 1.429 -0.003 22.0 29.2 -35.4
C -0.581 0.072 0.032 -30.2 238.7 7.8
C 0.601 -0.456 -0.053 209.1 -215.0 6.7
Br 0.807 -2.358 0.204 -17.0 49.1 -17.4
H 0.013 1.931 -0.228 -54.3 -68.2 22.7
H -1.491 -0.435 0.190 -64.8 -66.4 13.6
H 1.593 -0.025 -0.188 -64.8 32.7 1.9